# Computed bond lengths and angles (gas phase, atoms numbered as in the SMILES, hydrogens last)

## COCN1CSC[C@@H]2[C@@H](CC[C@H](N[C@H]3C[C@H]3Cl)[C@H]2C(F)(F)F)C1

bond,length (Å)
C1-O2,1.408
O2-C3,1.430
C3-N4,1.416
N4-C5,1.467
C5-S6,1.791
S6-C7,1.825
C7-C8,1.534
C8-C9,1.536
C9-C10,1.524
C10-C11,1.521
C11-C12,1.525
C12-N13,1.465
N13-C14,1.431
C14-C15,1.513
C15-C16,1.494
C16-Cl17,1.750
C12-C18,1.543
C18-C19,1.516
C19-F20,1.341
C19-F21,1.345
C19-F22,1.339
C9-C23,1.535
C23-N4,1.455
C18-C8,1.550
C16-C14,1.498

angle,value (degrees)
C1-O2-C3,111.6
O2-C3-N4,111.8
C3-N4-C5,112.3
C3-N4-C23,116.1
C5-N4-C23,118.1
N4-C5-S6,114.3
C5-S6-C7,101.7
S6-C7-C8,116.4
C7-C8-C9,115.8
C7-C8-C18,108.7
C9-C8-C18,111.6
C8-C9-C10,111.5
C8-C9-C23,114.2
C10-C9-C23,109.6

## COCN1CSC[C@@H]2[C@H](CC[C@@H](N[C@@H]3C[C@@H]3Cl)[C@H]2C(F)(F)F)C1

bond,length (Å)
C1-O2,1.417
O2-C3,1.395
C3-N4,1.449
N4-C5,1.438
C5-S6,1.845
S6-C7,1.807
C7-C8,1.534
C8-C9,1.531
C9-C10,1.532
C10-C11,1.537
C11-C12,1.521
C12-N13,1.460
N13-C14,1.428
C14-C15,1.496
C15-C16,1.502
C16-Cl17,1.755
C12-C18,1.545
C18-C19,1.521
C19-F20,1.349
C19-F21,1.336
C19-F22,1.337
C9-C23,1.525
C23-N4,1.458
C18-C8,1.553
C16-C14,1.514

angle,value (degrees)
C1-O2-C3,112.9
O2-C3-N4,112.4
C3-N4-C5,112.9
C3-N4-C23,111.4
C5-N4-C23,114.5
N4-C5-S6,111.6
C5-S6-C7,100.2
S6-C7-C8,114.5
C7-C8-C9,112.6
C7-C8-C18,110.5
C9-C8-C18,110.5
C8-C9-C10,110.5
C8-C9-C23,114.7
C10-C9-C23,108.3

## COCN[C@@]1(C#N)NC[C@](Br)(C(N)=O)[C@@](O)(Br)S1

bond,length (Å)
C1-O2,1.419
O2-C3,1.404
C3-N4,1.450
N4-C5,1.438
C5-C6,1.476
C6#N7,1.156
C5-N8,1.434
N8-C9,1.440
C9-C10,1.553
C10-Br11,1.948
C10-C12,1.535
C12-N13,1.337
C12=O14,1.228
C10-C15,1.554
C15-O16,1.360
C15-Br17,1.997
C15-S18,1.801
S18-C5,1.893

angle,value (degrees)
C1-O2-C3,113.0
O2-C3-N4,112.0
C3-N4-C5,117.7
N4-C5-C6,107.8
N4-C5-N8,109.3
N4-C5-S18,107.9
C6-C5-N8,109.5
C6-C5-S18,107.8
N8-C5-S18,114.2
C5-C6-N7,177.9
C5-N8-C9,117.3
N8-C9-C10,115.5
C9-C10-Br11,107.6
C9-C10-C12,107.6

## COCN[C@@]1(C(F)(F)F)C[C@@H](C)[C@@H](P(C)C)C[C@@]1(Br)C(C)=O

bond,length (Å)
C1-O2,1.410
O2-C3,1.407
C3-N4,1.437
N4-C5,1.463
C5-C6,1.548
C6-F7,1.332
C6-F8,1.345
C6-F9,1.339
C5-C10,1.538
C10-C11,1.542
C11-C12,1.529
C11-C13,1.538
C13-P14,1.860
P14-C15,1.839
P14-C16,1.840
C13-C17,1.527
C17-C18,1.538
C18-Br19,1.974
C18-C20,1.547
C20-C21,1.502
C20=O22,1.214
C18-C5,1.576

angle,value (degrees)
C1-O2-C3,110.9
O2-C3-N4,109.7
C3-N4-C5,122.7
N4-C5-C6,110.0
N4-C5-C10,111.0
N4-C5-C18,105.4
C6-C5-C10,108.7
C6-C5-C18,112.4
C10-C5-C18,109.3
C5-C6-F7,115.0
C5-C6-F8,110.8
C5-C6-F9,110.8
F7-C6-F8,106.9
F7-C6-F9,106.0

## COCN[C@@]1(C(F)(F)F)C[C@@H](C)[C@@H](P(C)C)C[C@]1(Br)C(C)=O

bond,length (Å)
C1-O2,1.412
O2-C3,1.400
C3-N4,1.452
N4-C5,1.463
C5-C6,1.551
C6-F7,1.339
C6-F8,1.332
C6-F9,1.334
C5-C10,1.539
C10-C11,1.525
C11-C12,1.523
C11-C13,1.536
C13-P14,1.880
P14-C15,1.844
P14-C16,1.840
C13-C17,1.536
C17-C18,1.533
C18-Br19,1.986
C18-C20,1.557
C20-C21,1.506
C20=O22,1.208
C18-C5,1.572

angle,value (degrees)
C1-O2-C3,113.0
O2-C3-N4,113.4
C3-N4-C5,120.6
N4-C5-C6,106.3
N4-C5-C10,111.8
N4-C5-C18,110.4
C6-C5-C10,110.6
C6-C5-C18,108.7
C10-C5-C18,109.1
C5-C6-F7,113.1
C5-C6-F8,111.8
C5-C6-F9,110.8
F7-C6-F8,106.5
F7-C6-F9,106.3

## COCN[C@@]12SCC[C@@H]1[C@@H](N)[C@@]2(C)C(=O)O

bond,length (Å)
C1-O2,1.411
O2-C3,1.425
C3-N4,1.422
N4-C5,1.424
C5-S6,1.846
S6-C7,1.818
C7-C8,1.528
C8-C9,1.510
C9-C10,1.536
C10-N11,1.464
C10-C12,1.557
C12-C13,1.518
C12-C14,1.537
C14=O15,1.209
C14-O16,1.327
C9-C5,1.561
C12-C5,1.578

angle,value (degrees)
C1-O2-C3,112.4
O2-C3-N4,115.7
C3-N4-C5,118.8
N4-C5-S6,108.4
N4-C5-C9,124.6
N4-C5-C12,116.5
S6-C5-C9,103.4
S6-C5-C12,114.5
C9-C5-C12,88.0
C5-S6-C7,96.6
S6-C7-C8,106.6
C7-C8-C9,106.5
C8-C9-C10,118.8
C8-C9-C5,112.1